Geometry, calculated (isolated molecules, Å, at the energy minimum):

O=[N+]([O-])[C@]1(OC(F)(F)F)CSC[C@H]1O, C5H6F3NO4S:

20
O=[N+]([O-])[C@]1(OC(F)(F)F)CSC[C@H]1O C5H6F3NO4S
H 1.494 -0.933 1.313
H -1.944 0.754 -1.243
F -0.084 0.226 2.759
C -0.167 -1.177 -1.754
F -2.173 -0.223 2.474
F -0.684 -1.719 2.091
N 0.564 1.810 0.429
S 1.219 -1.952 -0.872
O -1.202 1.055 -1.776
H -0.063 -1.350 -2.821
H -1.116 -1.583 -1.407
H 0.774 0.750 -1.947
C 0.241 0.353 0.073
H 2.333 -0.006 0.058
O 1.616 2.234 -0.024
C 1.431 -0.559 0.297
O -0.954 -0.003 0.709
C -0.075 0.306 -1.431
O -0.249 2.438 1.070
C -0.961 -0.421 2.002

Rotational constants (GHz): 0.766, 0.621, 0.481

CNc1ncc(C(=O)Nc2nnon2)c2c1CCCC2, C12H14N6O2:

34
CNc1ncc(C(=O)Nc2nnon2)c2c1CCCC2 C12H14N6O2
H 1.537 -1.785 0.983
H 3.432 1.353 0.399
H 2.050 -0.326 1.766
H -1.937 3.555 -2.344
C 3.338 0.743 -0.503
O -0.209 -1.350 2.717
H 0.714 2.478 -2.848
H 2.902 -1.300 -0.999
H -0.960 3.700 -3.814
H -2.678 -1.797 0.810
C -0.671 -0.250 0.646
N -4.114 -4.087 3.310
H -2.724 0.331 0.407
C 0.836 0.914 -0.815
C -1.706 0.452 0.053
N -2.216 -2.992 3.789
N -3.844 -3.376 2.309
H 2.290 0.879 -2.376
C -0.944 -1.171 1.774
C 3.059 -0.695 -0.102
C 0.653 -0.008 0.198
H -1.939 2.247 -3.520
O -3.145 -3.892 4.258
N -0.171 2.442 -2.382
H 2.270 2.362 -1.438
H 4.276 0.829 -1.051
C 1.826 -0.753 0.787
C 2.195 1.274 -1.358
N -1.557 1.329 -0.940
H 3.910 -1.123 0.429
C -0.313 1.545 -1.369
N -2.165 -1.838 1.673
C -2.674 -2.700 2.606
C -1.319 3.012 -3.054

Rotational constants (GHz): 0.667, 0.172, 0.141

COc1ccc(CC(=O)Br)cc1, C9H9BrO2:

21
COc1ccc(CC(=O)Br)cc1 C9H9BrO2
H 1.445 1.489 -1.028
C -0.179 1.046 0.293
O -3.643 1.928 0.695
Br -4.064 -0.725 0.063
C -0.491 -1.257 0.872
H 0.912 -2.635 -0.002
C -3.242 0.842 0.926
C 3.069 -0.092 -2.081
C -0.889 0.076 0.988
H -1.875 1.332 2.438
C 1.301 -0.623 -0.605
H 3.530 0.642 -1.418
O 2.348 -1.063 -1.348
H -2.396 -0.369 2.450
H 2.424 0.419 -2.797
H -0.477 2.084 0.366
C -2.087 0.461 1.819
H -1.039 -2.027 1.397
H 3.843 -0.634 -2.613
C 0.594 -1.606 0.089
C 0.914 0.711 -0.503

Rotational constants (GHz): 1.497, 0.307, 0.286

Cc1nn(C#N)nc1NN, C4H6N6:

16
Cc1nn(C#N)nc1NN C4H6N6
H -1.739 -1.472 -1.555
C -0.310 -0.978 -0.050
H -1.048 -2.851 -0.696
N 0.262 1.108 -1.320
H 0.075 2.834 -0.344
N 0.788 -0.187 4.269
N -0.205 -1.339 1.211
H 1.501 2.616 -1.088
N 0.503 2.495 -1.200
H -0.454 0.919 -2.002
C -0.826 -1.874 -1.114
C 0.152 0.369 -0.166
N 0.301 -0.251 1.818
N 0.529 0.818 1.013
H -0.091 -1.988 -1.910
C 0.562 -0.219 3.134

Rotational constants (GHz): 2.157, 1.030, 0.703